Calculated reaction energies (isolated molecules, 298.15 K, from a machine-learned potential, ±2 kJ/mol)

reaction                                                                                type                                                         ΔH (kJ/mol)
CC(CBr)C[N+](=O)[O-] ⇌ C=C(C)C[N+](=O)[O-] + Br (hydrogen bromide)                      reverse of the addition of hydrogen bromide to the C=C bond  67
C=C(CCl)C[N+](=O)[O-] + Cl (hydrogen chloride) ⇌ C=C(C)C[N+](=O)[O-] + ClCl (chlorine)  reverse of the chlorination of a saturated carbon            112